# Calculated acidities (isolated molecules, 298.15 K, ±2 kJ/mol)

## C=CC=CC(=O)C1CC1

ion formed: atom, deprotonation enthalpy (kJ/mol)
C=CC=CC(=O)[C-]1CC1: C, 1561.0

## CCc1ccc(SC)c(N)c1OC(F)(F)F

CCc1ccc(SC)c([NH-])c1OC(F)(F)F: N, 1486.2

## CC(=O)c1cccnc1-c1ccc(Cl)cc1

[CH2-]C(=O)c1cccnc1-c1ccc(Cl)cc1: C, 1473.6

## COP(=O)(OC)OCCCC(=O)O

COP(=O)(OC)OCCCC(=O)[O-]: O, 1407.0
COP(=O)(OC)OCC[CH-]C(=O)O: C, 1512.7

## O=C(CF)c1cccc(Br)c1

O=C([CH-]F)c1cccc(Br)c1: C, 1472.2

## CN=NCOC(C)=O

[CH2-]C(=O)OCN=NC: C, 1538.7